Computed deprotonation enthalpies of NC(=O)C=COP(=O)(O)O (isolated molecules, 298.15 K, ±2 kJ/mol):

ion formed: atom, deprotonation enthalpy (kJ/mol)
- NC(=O)C=COP(=O)([O-])O: O, 1318